# Computed electron affinities of radicals (gas phase, 298.15 K, machine-learned potential, ±1.8 kJ/mol)

| radical | anion | electron affinity (kJ/mol) |
| --- | --- | --- |
| [C]#CCCC#COc1ccccc1 | [C-]#CCCC#COc1ccccc1 | 313.6 |
| [C]#CCCC(=O)O | [C-]#CCCC(=O)O | 350.7 |
| C#CC[CH]C(=O)O | C#CC[CH-]C(=O)O | 185.0 |
| C#CCCC([O])=O | C#CCCC(=O)[O-] | 346.7 |